**Geometry and vibrations, calculated (gas phase, Å, at the energy minimum)**

**NC(=O)[C@]12CCS[C@H]1[C@H](/N=C\c1nnno1)[C@@H]2Br, C9H10BrN5O2S**

28
NC(=O)[C@]12CCS[C@H]1[C@H](/N=C\c1nnno1)[C@@H]2Br
H -1.6197 -1.6507 -0.3426
N 3.1163 -0.4674 0.9450
N 0.1358 -1.1233 1.4412
N 4.6141 -0.7028 2.5114
S -0.6250 -1.4471 -2.5137
C 2.5149 -0.8786 2.0219
H 0.5270 0.6113 -3.0498
O -3.0865 1.9176 -0.1484
C -0.5080 0.2734 -3.0899
C -0.8937 -0.9798 -0.7949
C 0.3724 -0.7530 0.0673
Br 0.4461 2.0223 1.2574
H -1.1976 2.1475 -2.2164
C -1.2312 0.5479 -0.7623
C 0.1959 0.7729 -0.1889
N 4.4388 -0.3782 1.3181
H -3.2089 0.6187 1.9437
O 3.3485 -1.0518 3.0413
C -2.3758 0.9773 0.1498
H -0.8341 0.3025 -4.1267
H 0.8711 -1.4231 3.3050
H 1.3008 -1.1585 -0.3277
N -2.5606 0.2413 1.2751
H 0.8853 1.1013 -0.9604
C 1.0936 -1.1597 2.2767
H -1.8429 -0.3874 1.6035
H -2.4587 0.9463 -2.4625
C -1.4178 1.0810 -2.1732

Harmonic vibrations (cm^-1): 23, 41, 60, 74, 82, 120, 129, 144, 170, 207, 233, 244, 262, 292, 312, 400, 412, 445, 476, 497, 535, 565, 591, 625, 670, 675, 691, 702, 712, 753, 770, 806, 821, 869, 887, 916, 946, 954, 972, 989, 1015, 1025, 1044, 1051, 1078, 1094, 1129, 1150, 1183, 1195, 1224, 1225, 1238, 1250, 1262, 1297, 1301, 1345, 1367, 1398, 1419, 1433, 1478, 1502, 1568, 1655, 1686, 1757, 3062, 3070, 3107, 3115, 3120, 3130, 3134, 3158, 3520, 3682
Zero-point energy: 529.6 kJ/mol
Entropy at 298.15 K (vibrations below 60 cm^-1 counted as 60): 545.1 J/(mol K)
Rotational constants (GHz): 0.487, 0.236, 0.196

**NC(=O)[C@]12CCS[C@H]1[C@@H](/N=C\c1nnno1)[C@H]2Br, C9H10BrN5O2S**

28
NC(=O)[C@]12CCS[C@H]1[C@@H](/N=C\c1nnno1)[C@H]2Br
H 1.9594 -0.3921 -0.8039
C 0.1079 -1.5920 -2.2810
H -0.4435 -1.8655 -3.1745
H 1.9318 1.9266 -0.2151
N 0.8819 -4.8228 -0.9984
C 0.1853 -0.1651 0.5158
O 0.2418 -3.9479 -1.9095
C 0.5840 1.9590 1.9463
C 0.0178 1.3871 0.6572
S -1.4347 -0.9221 0.4835
H -1.5644 2.6632 -0.0987
C 0.9630 0.0474 -0.8395
O 1.5011 2.7552 1.9667
C 0.6050 -2.7373 -1.5042
H 0.8040 -0.6513 1.2646
H -3.2104 0.5594 -0.1481
H -1.9346 1.8623 1.4292
N -0.0165 1.4948 3.0749
C -1.4624 1.7315 0.4567
N 1.3905 -2.7707 -0.4674
H -0.6714 0.7347 3.0384
H -1.8861 0.5783 -1.3366
H 0.3820 1.7539 3.9588
C 0.9643 1.5656 -0.5468
Br 0.4329 2.7487 -1.9688
N 1.5257 -4.1141 -0.1963
C -2.1305 0.5703 -0.2738
N 0.2760 -0.3569 -2.0297

Harmonic vibrations (cm^-1): 28, 42, 53, 70, 84, 100, 129, 144, 173, 214, 226, 247, 278, 300, 337, 341, 373, 428, 470, 506, 545, 564, 608, 619, 652, 687, 702, 705, 717, 738, 746, 775, 819, 849, 871, 912, 938, 961, 973, 976, 990, 1028, 1051, 1058, 1090, 1102, 1110, 1136, 1154, 1194, 1208, 1240, 1241, 1262, 1274, 1301, 1311, 1352, 1357, 1387, 1420, 1430, 1482, 1492, 1566, 1629, 1679, 1762, 3060, 3069, 3079, 3119, 3131, 3136, 3145, 3153, 3588, 3725
Zero-point energy: 528.8 kJ/mol
Entropy at 298.15 K (vibrations below 60 cm^-1 counted as 60): 548.3 J/(mol K)
Rotational constants (GHz): 0.478, 0.221, 0.185